## Conformers, calculated (isolated molecules, atoms numbered as in the SMILES, hydrogens last, from a machine-learned potential, ±0.1 kcal/mol)

### CN(/C=C/CO)CN

{"conformer": "1", "shape": "C1-N2-C3-C4 -7°; C3-C4-C5-O6 111°; C4-C5-O6-H16 -49°; C1-N2-C7-N8 -67°; N2-C7-N8-H19 64°", "delta_e_kcal_per_mol": 0.00}
{"conformer": "2", "shape": "C1-N2-C3-C4 8°; C3-C4-C5-O6 -112°; C4-C5-O6-H16 47°; C1-N2-C7-N8 62°; N2-C7-N8-H19 -168°", "delta_e_kcal_per_mol": 1.19}
{"conformer": "3", "shape": "C1-N2-C3-C4 -8°; C3-C4-C5-O6 -108°; C4-C5-O6-H16 -54°; C1-N2-C7-N8 -67°; N2-C7-N8-H19 62°", "delta_e_kcal_per_mol": 1.39}
{"conformer": "4", "shape": "C1-N2-C3-C4 154°; C3-C4-C5-O6 110°; C4-C5-O6-H16 58°; C1-N2-C7-N8 -72°; N2-C7-N8-H19 66°", "delta_e_kcal_per_mol": 2.51}

### CN(/C=C\CO)CN

{"conformer": "1", "shape": "C1-N2-C3-C4 -12°; C3-C4-C5-O6 -71°; C4-C5-O6-H16 -37°; C1-N2-C7-N8 -69°; N2-C7-N8-H19 -57°", "delta_e_kcal_per_mol": 0.00}
{"conformer": "2", "shape": "C1-N2-C3-C4 153°; C3-C4-C5-O6 -81°; C4-C5-O6-H16 -41°; C1-N2-C7-N8 -76°; N2-C7-N8-H19 62°; hydrogen bond N8-H···O6 2.11 Å", "delta_e_kcal_per_mol": 0.79}
{"conformer": "3", "shape": "C1-N2-C3-C4 162°; C3-C4-C5-O6 -79°; C4-C5-O6-H16 46°; C1-N2-C7-N8 -75°; N2-C7-N8-H19 64°; hydrogen bond O6-H···N8 1.98 Å", "delta_e_kcal_per_mol": 1.38}
{"conformer": "4", "shape": "C1-N2-C3-C4 168°; C3-C4-C5-O6 -79°; C4-C5-O6-H16 -180°; C1-N2-C7-N8 -73°; N2-C7-N8-H19 -68°; hydrogen bond N8-H···O6 2.22 Å", "delta_e_kcal_per_mol": 1.50}
{"conformer": "5", "shape": "C1-N2-C3-C4 8°; C3-C4-C5-O6 -117°; C4-C5-O6-H16 46°; C1-N2-C7-N8 69°; N2-C7-N8-H19 -63°", "delta_e_kcal_per_mol": 1.52}

### benzylcyclopentane (c1ccc(CC2CCCC2)cc1)

{"conformer": "1", "shape": "C3-C4-C5-C6 79°; C4-C5-C6-C7 64°", "delta_e_kcal_per_mol": 0.00}
{"conformer": "2", "shape": "C3-C4-C5-C6 -99°; C4-C5-C6-C7 -178°", "delta_e_kcal_per_mol": 0.01}
{"conformer": "3", "shape": "C3-C4-C5-C6 -90°; C4-C5-C6-C7 -59°", "delta_e_kcal_per_mol": 0.65}
{"conformer": "4", "shape": "C3-C4-C5-C6 -86°; C4-C5-C6-C7 62°", "delta_e_kcal_per_mol": 0.76}

### NC[C@H]1CC[C@H](C(F)(F)F)C1

{"conformer": "1", "shape": "H12-N1-C2-C3 177°; N1-C2-C3-C4 -179°; C5-C6-C7-F8 -63°", "delta_e_kcal_per_mol": 0.00}
{"conformer": "2", "shape": "H12-N1-C2-C3 -70°; N1-C2-C3-C4 64°; C5-C6-C7-F8 177°", "delta_e_kcal_per_mol": 0.02}
{"conformer": "3", "shape": "H12-N1-C2-C3 -58°; N1-C2-C3-C4 179°; C5-C6-C7-F8 57°", "delta_e_kcal_per_mol": 0.15}
{"conformer": "4", "shape": "H12-N1-C2-C3 -58°; N1-C2-C3-C4 65°; C5-C6-C7-F8 -64°", "delta_e_kcal_per_mol": 0.16}
{"conformer": "5", "shape": "H12-N1-C2-C3 58°; N1-C2-C3-C4 -61°; C5-C6-C7-F8 -60°", "delta_e_kcal_per_mol": 1.16}

### NC[C@H]1CC[C@@H](C(F)(F)F)C1

{"conformer": "1", "shape": "H12-N1-C2-C3 173°; N1-C2-C3-C4 65°; C5-C6-C7-F8 56°", "delta_e_kcal_per_mol": 0.00}
{"conformer": "2", "shape": "H12-N1-C2-C3 -174°; N1-C2-C3-C4 179°; C5-C6-C7-F8 176°", "delta_e_kcal_per_mol": 0.05}
{"conformer": "3", "shape": "H12-N1-C2-C3 60°; N1-C2-C3-C4 -180°; C5-C6-C7-F8 176°", "delta_e_kcal_per_mol": 0.42}
{"conformer": "4", "shape": "H12-N1-C2-C3 59°; N1-C2-C3-C4 -58°; C5-C6-C7-F8 175°", "delta_e_kcal_per_mol": 0.88}
{"conformer": "5", "shape": "H12-N1-C2-C3 -60°; N1-C2-C3-C4 63°; C5-C6-C7-F8 -60°", "delta_e_kcal_per_mol": 0.89}

### CP(C)CC(=N)[SiH3]

{"conformer": "1", "shape": "C1-P2-C4-C5 -176°; P2-C4-C5-N6 105°", "delta_e_kcal_per_mol": 0.00}
{"conformer": "2", "shape": "C1-P2-C4-C5 177°; P2-C4-C5-N6 -112°", "delta_e_kcal_per_mol": 0.66}
{"conformer": "3", "shape": "C1-P2-C4-C5 -42°; P2-C4-C5-N6 -82°", "delta_e_kcal_per_mol": 0.85}
{"conformer": "4", "shape": "C1-P2-C4-C5 47°; P2-C4-C5-N6 89°", "delta_e_kcal_per_mol": 1.10}
{"conformer": "5", "shape": "C1-P2-C4-C5 76°; P2-C4-C5-N6 30°", "delta_e_kcal_per_mol": 1.82}

19
CP(C)CC(=N)[SiH3] conformer 1, 0.00 kcal/mol
C 2.38 0.76 1.00
P 1.05 -0.41 0.51
C 0.09 -0.45 2.07
C -0.00 0.78 -0.44
C -1.26 0.12 -0.92
N -2.36 0.40 -0.31
Si -1.19 -1.11 -2.36
H 3.03 0.28 1.73
H 1.97 1.67 1.44
H 2.98 1.02 0.13
H -0.11 0.55 2.45
H -0.86 -0.95 1.90
H 0.64 -1.02 2.82
H -0.26 1.64 0.18
H 0.59 1.11 -1.29
H -3.14 -0.11 -0.72
H -0.48 -0.49 -3.50
H -0.49 -2.35 -1.98
H -2.58 -1.42 -2.73

19
CP(C)CC(=N)[SiH3] conformer 2, 0.66 kcal/mol
C 1.61 -0.84 -1.88
P 0.05 -0.24 -1.13
C 0.32 1.57 -1.26
C 0.49 -0.47 0.65
C -0.62 0.02 1.53
N -0.55 1.05 2.29
Si -2.32 -0.83 1.49
H 2.48 -0.37 -1.44
H 1.69 -1.92 -1.75
H 1.60 -0.64 -2.95
H 1.31 1.86 -0.92
H 0.19 1.88 -2.30
H -0.43 2.09 -0.66
H 1.43 0.05 0.89
H 0.63 -1.54 0.80
H 0.38 1.47 2.24
H -3.23 -0.07 0.61
H -2.86 -0.87 2.86
H -2.17 -2.20 0.96

19
CP(C)CC(=N)[SiH3] conformer 3, 0.85 kcal/mol
C 0.40 1.86 0.43
P -1.15 1.03 0.95
C -2.06 1.12 -0.64
C -0.66 -0.77 0.97
C 0.20 -1.24 -0.16
N -0.36 -1.55 -1.27
Si 2.07 -1.43 0.11
H 0.19 2.92 0.32
H 0.80 1.48 -0.51
H 1.16 1.76 1.21
H -1.50 0.68 -1.47
H -3.01 0.59 -0.55
H -2.27 2.16 -0.85
H -0.18 -0.95 1.94
H -1.60 -1.32 0.96
H 0.33 -1.85 -1.96
H 2.69 -0.17 0.54
H 2.30 -2.45 1.16
H 2.65 -1.88 -1.17

19
CP(C)CC(=N)[SiH3] conformer 4, 1.10 kcal/mol
C 0.83 1.51 -0.85
P 1.60 0.52 0.49
C 2.01 -0.99 -0.47
C 0.10 -0.07 1.43
C -1.01 -0.63 0.59
N -1.10 -1.86 0.24
Si -2.41 0.45 -0.08
H 0.32 2.38 -0.44
H 1.63 1.88 -1.50
H 0.13 0.94 -1.47
H 1.16 -1.38 -1.02
H 2.80 -0.73 -1.17
H 2.40 -1.75 0.20
H -0.24 0.78 2.03
H 0.47 -0.83 2.12
H -0.34 -2.41 0.65
H -3.69 -0.07 0.43
H -2.41 0.41 -1.56
H -2.24 1.85 0.37